Electron affinities of radicals (computed, isolated molecules, 298.15 K, ±2 kJ/mol):

radical,anion,electron affinity (kJ/mol)
CSC1=CC=N[N]1,CSc1ccn[n-]1,259.4
C[Si](C)(C)C1=N[N]C(c2ccc(Cl)cc2)=C1,C[Si](C)(C)c1cc(-c2ccc(Cl)cc2)[n-]n1,309.0
C[Si](C)(C)c1cc(-c2ccc([NH])cc2)[nH]n1,C[Si](C)(C)c1cc(-c2ccc([NH-])cc2)[nH]n1,199.8
C[Si](C)(C)C1=N[N]C(c2ccc(N)cc2)=C1,C[Si](C)(C)c1cc(-c2ccc(N)cc2)[n-]n1,269.9
C[Si](C)(C)c1cc(B([O])O)[nH]n1,C[Si](C)(C)c1cc(B([O-])O)[nH]n1,360.2
C[Si](C)(C)C1=N[N]C(B(O)O)=C1,C[Si](C)(C)c1cc(B(O)O)[n-]n1,332.4
C[Si](C)(C)C1=CC(C2CO2)=N[N]1,C[Si](C)(C)c1cc(C2CO2)n[n-]1,307.5
CC1=CC(C#N)=N[N]1,Cc1cc(C#N)n[n-]1,349.2